**Conformers, calculated (gas phase, atoms numbered as in the SMILES, hydrogens last, from a machine-learned potential, ±0.1 kcal/mol)**

**COCC(=O)CP(C)(C)=O**

conformer: shape, relative energy (kcal/mol)
- 1: C1-O2-C3-C4 151°; O2-C3-C4-O5 157°; C3-C4-C6-P7 -77°; C4-C6-P7-C8 -75°, 0.00
- 2: C1-O2-C3-C4 -74°; O2-C3-C4-O5 -3°; C3-C4-C6-P7 -90°; C4-C6-P7-C8 -71°, 0.67
- 3: C1-O2-C3-C4 83°; O2-C3-C4-O5 -166°; C3-C4-C6-P7 -118°; C4-C6-P7-C8 -67°, 0.78
- 4: C1-O2-C3-C4 69°; O2-C3-C4-O5 -138°; C3-C4-C6-P7 91°; C4-C6-P7-C8 -175°, 1.01

**COc1ccc([C@H](O)[C@H](O)CCCO)cc1**

- 1: C1-O2-C3-C4 179°; C5-C6-C7-O8 -164°; C6-C7-O8-H23 -170°; C6-C7-C9-O10 178°; C7-C9-O10-H25 164°; hydrogen bond O8-H···O10 2.17 Å; hydrogen bond O10-H···O14 1.98 Å, 0.00
- 2: C1-O2-C3-C4 0°; C5-C6-C7-O8 50°; C6-C7-O8-H23 -90°; C6-C7-C9-O10 73°; C7-C9-O10-H25 170°; hydrogen bond O8-H···O10 2.08 Å; hydrogen bond O10-H···O14 1.81 Å, 1.12
- 3: C1-O2-C3-C4 -180°; C5-C6-C7-O8 -134°; C6-C7-O8-H23 43°; C6-C7-C9-O10 70°; C7-C9-O10-H25 50°; hydrogen bond O10-H···O8 2.19 Å, 2.63
- 4: C1-O2-C3-C4 0°; C5-C6-C7-O8 -138°; C6-C7-O8-H23 51°; C6-C7-C9-O10 -58°; C7-C9-O10-H25 59°, 2.69
- 5: C1-O2-C3-C4 -179°; C5-C6-C7-O8 -142°; C6-C7-O8-H23 53°; C6-C7-C9-O10 -56°; C7-C9-O10-H25 58°, 2.82

**COc1ccc([C@H](O)[C@@H](O)CCCO)cc1**

- 1: C1-O2-C3-C4 -180°; C5-C6-C7-O8 -137°; C6-C7-O8-H23 57°; C6-C7-C9-O10 173°; C7-C9-O10-H25 -45°; hydrogen bond O10-H···O8 2.10 Å; hydrogen bond O14-H···O10 2.03 Å, 0.00
- 2: C1-O2-C3-C4 0°; C5-C6-C7-O8 -135°; C6-C7-O8-H23 56°; C6-C7-C9-O10 176°; C7-C9-O10-H25 -46°; hydrogen bond O10-H···O8 2.15 Å, 1.78
- 3: C1-O2-C3-C4 0°; C5-C6-C7-O8 -134°; C6-C7-O8-H23 57°; C6-C7-C9-O10 177°; C7-C9-O10-H25 -46°; hydrogen bond O10-H···O8 2.16 Å, 2.06
- 4: C1-O2-C3-C4 -179°; C5-C6-C7-O8 -101°; C6-C7-O8-H23 29°; C6-C7-C9-O10 75°; C7-C9-O10-H25 44°; hydrogen bond O10-H···O8 2.07 Å; hydrogen bond O14-H···O10 1.84 Å, 2.35
- 5: C1-O2-C3-C4 -179°; C5-C6-C7-O8 -135°; C6-C7-O8-H23 58°; C6-C7-C9-O10 177°; C7-C9-O10-H25 -46°; hydrogen bond O10-H···O8 2.16 Å, 2.43